**Deprotonation enthalpy by substituent (computed, gas phase, 298.15 K, ±2 kJ/mol)**

substituent	molecule	product	deprotonation enthalpy (kJ/mol)
nitro	O=[N+]([O-])CCc1cccc(S)c1	O=[N+]([O-])[CH-]Cc1cccc(S)c1	1459.0
formyl	O=CCCc1cccc(S)c1	O=C[CH-]Cc1cccc(S)c1	1484.7
acetyl	CC(=O)CCc1cccc(S)c1	CC(=O)[CH-]Cc1cccc(S)c1	1496.6
carboxy	O=C(O)CCc1cccc(S)c1	O=C(O)[CH-]Cc1cccc(S)c1	1509.2
methylsulfonyl	CS(=O)(=O)CCc1cccc(S)c1	CS(=O)(=O)[CH-]Cc1cccc(S)c1	1519.6
methoxycarbonyl	COC(=O)CCc1cccc(S)c1	COC(=O)[CH-]Cc1cccc(S)c1	1522.2
carbamoyl	NC(=O)CCc1cccc(S)c1	NC(=O)[CH-]Cc1cccc(S)c1	1533.8
cyano	N#CCCc1cccc(S)c1	N#C[CH-]Cc1cccc(S)c1	1535.5